**Calculated enthalpies of isomers (isolated molecules, 298.15 K)**

C8H16N2O3 (±2 kJ/mol):

isomer: relative enthalpy (kJ/mol)
CC(=O)N[C@@H](O)CC(=O)CN(C)C: 0.0
CC(=O)NCC(=O)C[C@@H](O)N(C)C: 4.2
COC(=O)CC(=O)N(C)CN(C)C: 26.1

C8H15NO2 (±0.9 kJ/mol):

C=CCC/N=C(\CCO)OC: 0.0
C=CCC/N=C(/CCO)OC: 7.2

C12H17NO (±3 kJ/mol):

N[C@@H]1CCC[C@H](Cc2ccccc2)O1: 0.0
NC[C@@H]1CCC[C@H](c2ccccc2)O1: 26.7
NC[C@@H]1C[C@@H](Cc2ccccc2)CO1: 47.7
NC[C@@H]1CO[C@@H](Cc2ccccc2)C1: 49.4
OCN1CC[C@@H](Cc2ccccc2)C1: 54.4
OC[C@@H]1CCN(Cc2ccccc2)C1: 58.8
CC[C@@H]1CN(c2ccccc2)CCO1: 67.6
C[C@@H]1CN(Cc2ccccc2)CCO1: 68.3
CN1CCO[C@@H](Cc2ccccc2)C1: 74.0
CN(C)[C@@H]1C[C@@H](c2ccccc2)CO1: 82.5
CO[C@@H]1CCN(Cc2ccccc2)C1: 105.1
CON1CC[C@@H](Cc2ccccc2)C1: 205.3

C10H15N (±2 kJ/mol):

CCCCc1ccc(N)cc1: 0.0
CC[C@@H](N)Cc1ccccc1: 12.9
Cc1ccc(CCCN)cc1: 16.8
CCCCCc1ccncc1: 26.3
NCCCCc1ccccc1: 28.8
CN(C)CCc1ccccc1: 71.9
CC#CC/C(=N\C)C1CCC1: 309.8
C#CCC/C(=N/C)C1CCC1: 323.6